Relaxed molecules: calculated positions (Å); atoms in the order of the SMILES, hydrogens last

19
C7H9ClO2
C 2.728 -0.971 0.583
C 1.874 -0.086 1.092
C 0.432 0.012 0.698
C -0.404 -0.274 1.940
O -0.677 0.557 2.767
O 0.142 -0.933 -0.307
C -1.113 -0.692 -0.933
C -1.043 0.482 -1.856
C -1.724 1.618 -1.735
Cl -2.843 1.940 -0.460
H 2.416 -1.669 -0.178
H 3.754 -0.999 0.917
H 2.181 0.613 1.860
H 0.207 1.032 0.369
H -0.711 -1.332 2.042
H -1.334 -1.598 -1.494
H -1.900 -0.547 -0.189
H -0.356 0.409 -2.690
H -1.627 2.437 -2.430

SMILES: C=C[C@H](C=O)OC/C=C\Cl

---

29
C7H16O4SSi
C -1.892 -1.294 -1.230
Si -1.938 -0.324 0.363
C -3.346 0.890 0.368
C -1.985 -1.455 1.838
C -0.330 0.722 0.435
O -0.418 1.654 -0.631
C 0.862 -0.183 0.356
O 1.242 -0.845 1.301
C 1.594 -0.271 -0.975
S 2.904 0.936 -1.024
C 4.064 0.348 0.164
O 3.506 0.899 -2.319
O 2.354 2.175 -0.527
H -1.082 -2.024 -1.235
H -2.825 -1.840 -1.374
H -1.760 -0.627 -2.083
H -3.250 1.584 -0.466
H -4.303 0.373 0.280
H -3.361 1.470 1.291
H -2.022 -0.887 2.769
H -2.872 -2.090 1.799
H -1.106 -2.097 1.876
H -0.297 1.211 1.414
H 0.382 2.196 -0.620
H 0.956 -0.012 -1.819
H 2.041 -1.254 -1.100
H 4.818 1.127 0.245
H 3.558 0.192 1.112
H 4.503 -0.574 -0.206

SMILES: C[Si](C)(C)[C@H](O)C(=O)CS(C)(=O)=O